Calculated enthalpies of isomers (isolated molecules, 298.15 K):

**C8H13NO (±0.8 kJ/mol)**

| isomer | ΔH relative to the lowest isomer listed (kJ/mol) |
| --- | --- |
| C=C/C=C\C(=O)CN(C)C | 8 |
| C=C/C=C/C(=O)CN(C)C | 0 |

**C5H9ClF2 (±1.5 kJ/mol)**

| isomer | ΔH relative to the lowest isomer listed (kJ/mol) |
| --- | --- |
| CCC[C@H](Cl)C(F)F | 3 |
| FC(F)CCCCCl | 0 |

**C9H14O3S (±1 kJ/mol)**

| isomer | ΔH relative to the lowest isomer listed (kJ/mol) |
| --- | --- |
| C=C[C@H](OC/C=C\C(=O)OC)SC | 12 |
| C=C[C@H](OC/C=C/C(=O)OC)SC | 0 |

**C12H14N6O (±1.2 kJ/mol)**

| isomer | ΔH relative to the lowest isomer listed (kJ/mol) |
| --- | --- |
| CC(C)NC(=O)c1ccc(/C=N\c2nnn[nH]2)cc1 | 29 |
| CC(C)NC(=O)c1ccc(/C=N/c2nnn[nH]2)cc1 | 0 |

**C13H17Cl (±1 kJ/mol)**

| isomer | ΔH relative to the lowest isomer listed (kJ/mol) |
| --- | --- |
| C/C(=C\C(C)(C)C)c1ccc(Cl)cc1 | 0 |
| C/C(=C/C(C)(C)C)c1ccc(Cl)cc1 | 0 |

**C4H8N2O3 (±0.8 kJ/mol)**

| isomer | ΔH relative to the lowest isomer listed (kJ/mol) |
| --- | --- |
| O/N=C(/O)[C@H]1CNCO1 | 13 |
| O/N=C(\O)[C@H]1CNCO1 | 0 |

**C4H5FO3 (±0.8 kJ/mol)**

| isomer | ΔH relative to the lowest isomer listed (kJ/mol) |
| --- | --- |
| O=C(O)/C=C\[C@H](O)F | 4 |
| O=C(O)/C=C/[C@H](O)F | 0 |

**C8H14F2N2O2 (±3 kJ/mol)**

| isomer | ΔH relative to the lowest isomer listed (kJ/mol) |
| --- | --- |
| NC[C@H]1CCC[C@@H](C(F)(F)[N+](=O)[O-])C1 | 149 |
| COC(=O)[C@H]1CCCNN(C(F)F)C1 | 0 |